A distorted molecule, calculated positions (Å) and forces (eV/Å, ±0.009). Atoms in the order of the SMILES, hydrogens last

CSC[C@](N)(O)c1ccc(C#N)cc1

Energy above the relaxed shape: 0.38 eV

26
positions, forces
C 0.90 2.04 1.41 0.60 1.76 0.57
S -0.73 1.90 2.08 -0.99 -0.27 0.25
C -1.71 1.48 0.63 0.38 -0.73 -0.40
C -1.76 -0.04 0.25 0.86 0.38 1.86
N -2.70 -0.20 -0.77 -1.53 -2.70 -1.29
O -2.17 -0.78 1.44 0.65 0.79 -0.14
C -0.40 -0.53 -0.25 -0.08 -0.04 0.48
C 0.12 -0.07 -1.45 -0.81 0.79 -0.15
C 1.39 -0.40 -1.87 -0.24 -0.01 -0.90
C 2.12 -1.29 -1.13 1.21 -1.30 1.04
C 3.46 -1.70 -1.54 -3.54 1.18 0.87
N 4.47 -2.01 -1.96 2.82 -0.87 -0.97
C 1.61 -1.84 0.07 0.49 0.54 0.17
C 0.36 -1.41 0.52 0.31 -0.66 -0.02
H 1.30 1.12 1.09 0.45 -0.88 -0.30
H 1.51 2.46 2.26 -0.35 -0.44 -0.78
H 0.90 2.78 0.60 0.11 -0.30 0.18
H -2.72 1.80 0.81 -0.29 0.07 0.20
H -1.34 2.02 -0.23 0.09 0.19 -0.11
H -3.63 0.01 -0.41 0.43 -0.03 -0.19
H -2.74 -1.26 -1.04 0.09 2.51 0.54
H -1.70 -0.36 2.20 -0.40 -0.37 -0.64
H -0.49 0.61 -2.05 0.18 -0.19 0.09
H 1.74 -0.06 -2.84 0.13 0.10 0.24
H 2.24 -2.50 0.67 -0.57 0.34 -0.50
H -0.04 -1.81 1.44 0.00 0.13 -0.10

Bond to hydrogen, length, relaxed length, force on H away from its neighbour:
C1–H15 1.05 1.08 1.03
C1–H16 1.13 1.09 -0.94
C1–H17 1.10 1.09 -0.34
C3–H18 1.07 1.09 0.33
C3–H19 1.08 1.10 0.21
N5–H20 1.02 1.01 -0.47
N5–H21 1.09 1.01 -2.57
O6–H22 0.99 0.97 -0.84
C8–H23 1.09 1.08 -0.27
C9–H24 1.09 1.07 -0.14
C13–H25 1.09 1.08 -0.81
C14–H26 1.08 1.08 -0.13